**Conformers (calculated, isolated molecules, atoms numbered as in the SMILES, hydrogens last, ±0.004 eV)**

C=CCC[C@H](Br)[Si](C)(C)C

conformer: shape | relative energy (eV)
- 1: C1-C2-C3-C4 113°; C2-C3-C4-C5 -62°; C3-C4-C5-Br6 -64°; C4-C5-Si7-C8 -180° | 0.000
- 2: C1-C2-C3-C4 -117°; C2-C3-C4-C5 -177°; C3-C4-C5-Br6 -64°; C4-C5-Si7-C8 -61° | 0.036
- 3: C1-C2-C3-C4 -109°; C2-C3-C4-C5 -55°; C3-C4-C5-Br6 -58°; C4-C5-Si7-C8 59° | 0.036
- 4: C1-C2-C3-C4 -2°; C2-C3-C4-C5 -179°; C3-C4-C5-Br6 -66°; C4-C5-Si7-C8 -61° | 0.047

O=C(Oc1ccccc1)[C@]12CCCC[C@@H]1NCO2

- 1: O1-C2-O3-C4 4°; C2-O3-C4-C5 71°; O1-C2-C10-C11 146°; C2 on C10 axial; O18 on C10 equatorial; N16 on C15 equatorial; hydrogen bond N16-H···O1 2.23 Å | 0.000
- 2: O1-C2-O3-C4 3°; C2-O3-C4-C5 -85°; O1-C2-C10-C11 143°; C2 on C10 axial; O18 on C10 equatorial; N16 on C15 equatorial; hydrogen bond N16-H···O1 2.25 Å | 0.002
- 3: O1-C2-O3-C4 1°; C2-O3-C4-C5 -66°; O1-C2-C10-C11 144°; C2 on C10 axial; O18 on C10 equatorial; N16 on C15 equatorial; hydrogen bond N16-H···O1 2.25 Å | 0.003
- 4: O1-C2-O3-C4 -2°; C2-O3-C4-C5 -69°; O1-C2-C10-C11 -13°; C2 on C10 axial; O18 on C10 equatorial; N16 on C15 equatorial | 0.045

C=C(CO/C=C\P(C)C)c1ccc(C#N)cc1

- 1: C1-C2-C3-O4 -127°; C2-C3-O4-C5 70°; C3-O4-C5-C6 -166°; C5-C6-P7-C8 161°; C1-C2-C10-C11 -142° | 0.000
- 2: C1-C2-C3-O4 -132°; C2-C3-O4-C5 65°; C3-O4-C5-C6 -142°; C5-C6-P7-C8 -65°; C1-C2-C10-C11 -146° | 0.005
- 3: C1-C2-C3-O4 -105°; C2-C3-O4-C5 -177°; C3-O4-C5-C6 152°; C5-C6-P7-C8 174°; C1-C2-C10-C11 -32° | 0.019
- 4: C1-C2-C3-O4 -129°; C2-C3-O4-C5 -167°; C3-O4-C5-C6 179°; C5-C6-P7-C8 -61°; C1-C2-C10-C11 33° | 0.033

CC(=O)N[C@H](S)NC(=O)c1ccccc1

- 1: C1-C2-N4-C5 172°; C2-N4-C5-S6 70°; N4-C5-S6-H21 -55°; N4-C5-N7-C8 -72°; C5-N7-C8-O9 -6° | 0.000
- 2: C1-C2-N4-C5 -171°; C2-N4-C5-S6 80°; N4-C5-S6-H21 169°; N4-C5-N7-C8 -161°; C5-N7-C8-O9 7°; hydrogen bond N7-H···O3 2.00 Å | 0.006
- 3: C1-C2-N4-C5 173°; C2-N4-C5-S6 71°; N4-C5-S6-H21 -56°; N4-C5-N7-C8 -77°; C5-N7-C8-O9 -11° | 0.013
- 4: C1-C2-N4-C5 174°; C2-N4-C5-S6 -144°; N4-C5-S6-H21 -177°; N4-C5-N7-C8 -171°; C5-N7-C8-O9 0° | 0.114
- 5: C1-C2-N4-C5 -177°; C2-N4-C5-S6 -71°; N4-C5-S6-H21 55°; N4-C5-N7-C8 -86°; C5-N7-C8-O9 2° | 0.122

C[C@H]1CO[C@H](N)C1

- 1: O4-C5-N6-H15 58° | 0.000
- 2: O4-C5-N6-H15 178° | 0.074
- 3: O4-C5-N6-H15 68° | 0.077
- 4: O4-C5-N6-H15 -71° | 0.159
- 5: O4-C5-N6-H15 160° | 0.183

C=C(C)/C=C(/C)B(O)O

- 1: C1-C2-C4-C5 -63°; C4-C5-B7-O8 -176°; C5-B7-O8-H19 179°; C5-B7-O9-H20 5° | 0.000
- 2: C1-C2-C4-C5 63°; C4-C5-B7-O8 -1°; C5-B7-O8-H19 -5°; C5-B7-O9-H20 1° | 0.117
- 3: C1-C2-C4-C5 50°; C4-C5-B7-O8 -123°; C5-B7-O8-H19 -176°; C5-B7-O9-H20 -179° | 0.264